# Geometry and vibrations of O/N=C(/CS[C@@H]1CCC[C@]23NCC[C@@H]2CCC[C@H]13)c1nncs1, C16H24N4OS2, calculated (gas phase, Å, at the energy minimum)

47
C16H24N4OS2
O 2.778 -2.180 -4.936
N 3.293 -1.199 -4.088
C 2.382 -0.636 -3.381
C 2.864 0.395 -2.405
S 2.812 -0.220 -0.693
C 1.391 0.701 -0.001
C 1.835 1.756 1.008
C 0.621 2.520 1.536
C -0.435 1.582 2.115
C -0.869 0.534 1.077
N -1.586 1.244 0.006
C -2.973 1.402 0.504
C -3.173 0.409 1.682
C -1.922 -0.456 1.596
C -1.444 -1.276 2.776
C -0.194 -2.044 2.333
C 0.881 -1.139 1.721
C 0.347 -0.252 0.586
C 0.947 -0.936 -3.425
N 0.107 -0.180 -2.765
N -1.183 -0.600 -2.860
C -1.286 -1.671 -3.598
S 0.184 -2.246 -4.248
H 3.563 -2.504 -5.383
H 2.263 1.300 -2.466
H 3.897 0.628 -2.651
H 0.926 1.197 -0.851
H 2.536 2.440 0.527
H 2.376 1.282 1.830
H 0.172 3.082 0.716
H 0.937 3.238 2.295
H -0.044 1.095 3.009
H -1.304 2.163 2.430
H -1.602 0.653 -0.819
H -3.669 1.212 -0.312
H -3.133 2.428 0.834
H -4.089 -0.172 1.584
H -3.218 0.936 2.636
H -2.074 -1.156 0.762
H -2.215 -1.977 3.104
H -1.219 -0.631 3.629
H -0.496 -2.785 1.586
H 0.234 -2.599 3.170
H 1.314 -0.520 2.508
H 1.693 -1.757 1.331
H 0.009 -0.910 -0.222
H -2.234 -2.150 -3.788

Harmonic vibrations (cm^-1): 17, 31, 47, 54, 88, 113, 132, 137, 157, 184, 185, 196, 211, 228, 232, 278, 303, 310, 326, 331, 354, 368, 374, 412, 434, 459, 476, 496, 516, 522, 539, 590, 598, 613, 631, 676, 684, 707, 741, 754, 762, 791, 812, 837, 845, 853, 862, 871, 877, 898, 906, 923, 924, 935, 955, 984, 994, 998, 1012, 1032, 1052, 1056, 1066, 1077, 1085, 1095, 1118, 1139, 1154, 1156, 1158, 1179, 1191, 1201, 1229, 1233, 1251, 1256, 1258, 1262, 1284, 1294, 1300, 1306, 1330, 1332, 1340, 1346, 1352, 1358, 1364, 1377, 1379, 1386, 1389, 1392, 1394, 1415, 1427, 1454, 1458, 1480, 1485, 1490, 1494, 1499, 1502, 1507, 1513, 1524, 1673, 2967, 3015, 3017, 3030, 3031, 3038, 3039, 3045, 3048, 3056, 3068, 3073, 3075, 3082, 3084, 3086, 3088, 3097, 3102, 3108, 3149, 3240, 3490, 3836
Zero-point energy: 1043.7 kJ/mol
Entropy at 298.15 K (vibrations below 60 cm^-1 counted as 60): 617.4 J/(mol K)
Rotational constants (GHz): 0.375, 0.161, 0.138